**Geometry, calculated (isolated molecules, Å, at the energy minimum)**

20
C7H9N3O
N -1.2216 -1.4634 -1.1975
N -1.9399 0.4475 -0.0187
C -0.9756 -0.4119 -0.4925
H -2.8612 0.0998 -0.2355
O -2.6234 -1.6547 -1.2925
H -0.8703 1.4898 1.4570
H -1.9487 0.2490 2.1028
C 2.7228 -0.7275 0.0709
C 0.9033 1.2297 -0.3918
H -2.6798 -2.4195 -1.8674
H 3.4849 -1.4707 0.2539
H 4.0953 0.9288 0.0852
H -2.6085 1.7570 1.4461
N 2.1802 1.5891 -0.2570
C -1.8327 1.0057 1.3235
C 3.0655 0.6160 -0.0260
H 0.1983 2.0256 -0.5981
H 1.0697 -2.1163 0.0013
C 1.3906 -1.0869 -0.0655
C 0.4511 -0.0871 -0.2980
SMILES: CN/C(=N\O)c1cccnc1

16
C4H5BrN4OS
H -1.3740 -3.2580 0.4477
C -0.0255 -0.2342 0.4683
N 0.4742 -0.1894 1.6581
H 1.4501 0.9413 2.7761
C -0.7699 -2.4979 0.9333
C 0.1076 0.8026 -0.5704
S 0.8554 2.3446 -0.4040
N -0.7624 -1.3184 0.0983
Br 0.8695 4.1661 -2.9403
H -0.8888 -1.4160 -0.8943
C 0.4439 2.5874 -2.0534
N -0.3677 0.5720 -1.7679
O 1.1302 1.0412 1.8780
H -1.2060 -2.2629 1.9018
N -0.1737 1.6065 -2.6356
H 0.2370 -2.8848 1.1043
SMILES: CN/C(=N/O)c1nnc(Br)s1

16
C4H5BrN4OS
C 2.9336 1.2676 -0.3311
H -2.1342 -0.8442 -3.0186
N 1.3352 0.3836 0.8929
C -0.5152 -0.2722 -0.5926
C 0.8038 0.2954 -0.2924
H -1.2165 0.5651 2.0377
S 1.7948 0.9108 -1.5687
N -1.3454 -0.7376 0.3684
Br 4.5695 2.0633 -0.7217
O -2.0499 -0.8621 -2.0636
N 2.5847 0.9525 0.8751
C -1.2495 -0.4967 1.7996
H -2.2393 -1.0174 0.0052
N -0.7698 -0.3093 -1.8633
H -0.3668 -0.9670 2.2188
H -2.1350 -0.9317 2.2543
SMILES: CN/C(=N\O)c1nnc(Br)s1

27
C8H12N4O3
H -1.9999 -0.1952 -0.5675
O -1.2667 2.9010 -1.6582
H -0.6139 2.8014 1.1735
C 0.6471 -2.8979 1.4554
C -1.6663 0.8305 -0.4149
H -0.3158 2.9795 -1.5659
N 0.1708 -1.2710 -1.8087
H 1.7277 -2.8674 1.5868
C 1.2735 1.8898 1.6796
N 0.2412 -2.6503 0.0847
H -0.0637 -2.3069 -3.3522
C -0.3500 0.8492 0.3016
O 1.6766 2.9414 2.4116
H 0.2024 -2.1610 2.1191
H -2.5700 1.4817 -2.2469
O -0.0600 -2.5347 -2.4217
C 0.0260 1.9394 1.0537
N 2.0964 0.8589 1.6126
N 1.7414 -0.2028 0.8916
H -2.4061 1.3522 0.1928
H 0.2730 -3.8777 1.7411
H 0.2452 -3.4315 -0.5484
C -1.5896 1.5239 -1.7765
H 2.5463 2.7087 2.7601
C 0.5810 -0.2133 0.2484
H -0.8761 0.9998 -2.4114
C 0.3297 -1.4478 -0.5401
SMILES: CN/C(=N\O)c1nnc(O)cc1CCO